**Tautomeric equilibria (calculated, gas phase, 298.15 K, ±1.9 kJ/mol)**

tautomer A	tautomer B	ΔH (A to B) (kJ/mol)	ΔG (A to B) (kJ/mol)
CC(=O)C1C=C(C2CC2)C1	C=C(O)C1C=C(C2CC2)C1	40.9	44.3
CC(=O)C1C=C(C2CC2)C1	C=C(O)C1=CC(C2CC2)C1	40.4	43.4
CC(=O)C1C=C(C2CC2)C1	CC(=O)C1=CC(C2CC2)C1	-2.1	-4.0
CC(=O)C1C=C(C2CC2)C1	CC(O)=C1C=C(C2CC2)C1	37.6	37.8
CC(=O)C1C=C(F)C1	CC(O)=C1C=C(F)C1	43.7	45.0
CC(=O)C1C=C(F)C1	C=C(O)C1C=C(F)C1	44.2	47.1
CC(=O)CC1C=C(c2ccc(Cl)cc2)C1	CC(O)=CC1C=C(c2ccc(Cl)cc2)C1	42.0	45.7
CC(=O)CC1C=C(c2ccc(Cl)cc2)C1	C=C(O)CC1C=C(c2ccc(Cl)cc2)C1	49.2	52.5
CC(=O)NC1=CC(CCO)C1	CC(O)=NC1=CC(CCO)C1	39.8	47.6
CC(=O)NC1=CC(CCO)C1	C=C(O)NC1=CC(CCO)C1	95.5	97.0
CC(=O)NC1=CC(Oc2ccccc2)C1	CC(O)=NC1=CC(Oc2ccccc2)C1	46.8	49.5
CC(=O)NC1=CC(Oc2ccccc2)C1	C=C(O)NC1=CC(Oc2ccccc2)C1	92.2	94.2
CC(=O)NC1C=C(Br)C1	C=C(O)NC1C=C(Br)C1	98.2	102.6
CC(=O)NC1C=C(Br)C1	CC(O)=NC1C=C(Br)C1	53.2	54.6
CC(=O)NC1C=CC1	C=C(O)NC1C=CC1	98.7	103.0
CC(=O)NC1C=CC1	CC(O)=NC1C=CC1	55.2	56.5
CC(=O)OC1=CC(C#N)C1	C=C(O)OC1=CC(C#N)C1	111.4	112.6